# Bond strengths, calculated (isolated molecules, 298.15 K, some bonds left out, from a machine-learned potential, ±0.02 eV)

## NC=CC=NC(N)=O

bond	radicals formed	bond dissociation enthalpy (eV)
C-C	[CH]=CN + [CH]=NC(N)=O	5.151
C-H	NC=[C]C=NC(N)=O + hydrogen atom ([H])	5.044
N-H	[NH]C(=O)N=CC=CN + hydrogen atom ([H])	4.872
C-N	amino radical ([NH2]) + [CH]=CC=NC(N)=O	4.831
C-H	N[C]=CC=NC(N)=O + hydrogen atom ([H])	4.769
C-H	NC=C[C]=NC(N)=O + hydrogen atom ([H])	4.542
N-H	[NH]C=CC=NC(N)=O + hydrogen atom ([H])	3.995
C-N	NC=CC=N[C]=O + amino radical ([NH2])	3.702
C-N	[N]=CC=CN + N[C]=O	3.643

## NCC=CC=NB(O)O

bond	radicals formed	bond dissociation enthalpy (eV)
B-O	NCC=CC=N[B]O + hydroxyl radical ([OH])	5.655
O-H	NCC=CC=NB([O])O + hydrogen atom ([H])	4.864
C-H	NC[C]=CC=NB(O)O + hydrogen atom ([H])	4.740
C-H	NCC=[C]C=NB(O)O + hydrogen atom ([H])	4.622
B-N	[N]=CC=CCN + O[B]O	4.598
C-C	[CH]=CCN + [CH]=NB(O)O	4.384
N-H	[NH]CC=CC=NB(O)O + hydrogen atom ([H])	4.355
C-C	[CH2]N + [CH]=CC=NB(O)O	4.113
C-H	NCC=C[C]=NB(O)O + hydrogen atom ([H])	4.059
C-H	N[CH]C=CC=NB(O)O + hydrogen atom ([H])	3.110
C-N	amino radical ([NH2]) + [CH2]C=CC=NB(O)O	2.908

## NCC=CC=NC(=O)O

bond	radicals formed	bond dissociation enthalpy (eV)
C-H	NCC=[C]C=NC(=O)O + hydrogen atom ([H])	4.882
C-C	[CH]=CCN + [CH]=NC(=O)O	4.735
C-H	NC[C]=CC=NC(=O)O + hydrogen atom ([H])	4.724
O-H	NCC=CC=NC([O])=O + hydrogen atom ([H])	4.712
C-H	NCC=C[C]=NC(=O)O + hydrogen atom ([H])	4.371
N-H	[NH]CC=CC=NC(=O)O + hydrogen atom ([H])	4.369
C-C	[CH2]N + [CH]=CC=NC(=O)O	4.167
C-O	NCC=CC=N[C]=O + hydroxyl radical ([OH])	3.723
C-N	[N]=CC=CCN + O=[C]O	3.598
C-H	N[CH]C=CC=NC(=O)O + hydrogen atom ([H])	3.059
C-N	amino radical ([NH2]) + [CH2]C=CC=NC(=O)O	2.907

## O=C(O)C=CC=NBr

bond	radicals formed	bond dissociation enthalpy (eV)
C-H	O=C(O)[C]=CC=NBr + hydrogen atom ([H])	4.920
O-H	[O]C(=O)C=CC=NBr + hydrogen atom ([H])	4.799
C-O	O=[C]C=CC=NBr + hydroxyl radical ([OH])	4.739
C-H	O=C(O)C=[C]C=NBr + hydrogen atom ([H])	4.609
C-C	O=[C]O + [CH]=CC=NBr	4.525
Br-N	[N]=CC=CC(=O)O + bromine atom ([Br])	1.966

## OB(O)N=CC=CCl

bond	radicals formed	bond dissociation enthalpy (eV)
B-O	hydroxyl radical ([OH]) + O[B]N=CC=CCl	5.549
O-H	[O]B(O)N=CC=CCl + hydrogen atom ([H])	4.982
C-H	OB(O)N=CC=[C]Cl + hydrogen atom ([H])	4.732
C-H	OB(O)N=C[C]=CCl + hydrogen atom ([H])	4.730
B-N	O[B]O + [N]=CC=CCl	4.625
C-C	[CH]=NB(O)O + [CH]=CCl	4.382
C-Cl	[CH]=CC=NB(O)O + chlorine atom ([Cl])	4.136
C-H	OB(O)N=[C]C=CCl + hydrogen atom ([H])	3.899

## OCN=CC=CB(O)O

bond	radicals formed	bond dissociation enthalpy (eV)
B-O	O[B]C=CC=NCO + hydroxyl radical ([OH])	6.475
C-B	[CH]=CC=NCO + O[B]O	5.136
O-H	[O]B(O)C=CC=NCO + hydrogen atom ([H])	5.054
C-H	OCN=CC=[C]B(O)O + hydrogen atom ([H])	4.578
O-H	[O]CN=CC=CB(O)O + hydrogen atom ([H])	4.574
C-C	[CH]=NCO + [CH]=CB(O)O	4.505
C-H	OCN=C[C]=CB(O)O + hydrogen atom ([H])	4.490
C-H	OCN=[C]C=CB(O)O + hydrogen atom ([H])	4.109
C-N	[CH2]O + [N]=CC=CB(O)O	3.355
C-O	hydroxyl radical ([OH]) + [CH2]N=CC=CB(O)O	3.348
C-H	O[CH]N=CC=CB(O)O + hydrogen atom ([H])	3.066

## SC=CC=NCCl

bond	radicals formed	bond dissociation enthalpy (eV)
C-H	SC=[C]C=NCCl + hydrogen atom ([H])	4.807
C-C	[CH]=CS + [CH]=NCCl	4.787
C-H	S[C]=CC=NCCl + hydrogen atom ([H])	4.733
C-H	SC=C[C]=NCCl + hydrogen atom ([H])	4.413
C-S	sulfanyl radical ([SH]) + [CH]=CC=NCCl	4.006
S-H	[S]C=CC=NCCl + hydrogen atom ([H])	3.656
C-H	SC=CC=N[CH]Cl + hydrogen atom ([H])	3.547
C-N	[N]=CC=CS + [CH2]Cl	3.307
C-Cl	[CH2]N=CC=CS + chlorine atom ([Cl])	2.971